## (AlP)10 clusters by shape (from a machine-learned potential, ±1.7 kJ/mol), computed

| shape | neighbours per atom | length × width × height (Å) | energy above the lowest of the shapes tried (kJ/mol) |
| --- | --- | --- | --- |
| block of 2 × 2 × 5 atoms | 3.6 | 9.5 × 3.3 × 3.1 | 248 |
| hollow cage | 3.0 | 6.6 × 6.5 × 5.1 | 0 |
| stack of 2 rings of 10 atoms | 3.0 | 7.5 × 7.2 × 2.8 | 301 |

Lowest (Å):
P 1.040 -1.272 3.552
Al -0.709 0.234 3.209
Al 1.685 0.375 2.058
P 0.476 2.189 2.934
Al -0.334 -2.163 1.942
P -2.330 -0.972 2.090
P 2.662 -0.002 -0.004
P 0.468 -3.636 0.427
Al 1.681 -1.974 -0.708
Al -0.329 2.765 0.902
Al 1.684 1.595 -1.358
P 1.041 3.713 -0.679
Al -2.224 0.003 0.002
P -2.329 2.299 -0.198
Al -0.716 -2.894 -1.403
P -2.334 -1.318 -1.886
P 1.032 -2.443 -2.880
P 0.471 1.447 -3.365
Al -0.336 -0.599 -2.846
Al -0.711 2.663 -1.807

---

## (CdTe)12 clusters by shape (machine-learned potential, ±0.017 eV)

| shape | neighbours per atom | length × width × height (Å) | energy above the lowest of the shapes tried (eV) |
| --- | --- | --- | --- |
| block of 2 × 2 × 6 atoms | 3.7 | 14.0 × 3.5 × 3.5 | 3.49 |
| stack of 2 rings of 12 atoms | 3.0 | 10.2 × 10.2 × 3.6 | 4.40 |
| stack of 4 rings of 6 atoms | 3.5 | 9.0 × 6.2 × 5.3 | 1.85 |
| hollow cage | 3.0 | 7.8 × 7.7 × 7.7 | 0.00 |

Lowest (Å):
Te 0.520 0.283 4.532
Cd 0.083 -2.072 3.108
Cd 2.596 0.086 2.683
Te 2.734 -2.691 2.511
Cd -1.086 1.862 3.053
Te -2.210 -3.261 2.345
Cd -3.385 -0.993 1.234
Te -3.719 1.491 2.221
Te 3.899 2.003 1.310
Te -0.549 4.226 1.680
Cd 1.633 3.330 0.380
Cd 2.417 -2.848 -0.160
Cd 3.383 0.989 -1.235
Te 3.714 -1.495 -2.224
Cd -1.645 -3.335 -0.384
Te 0.538 -4.224 -1.689
Te -3.909 -2.003 -1.311
Cd -2.426 2.839 0.154
Te -2.742 2.686 -2.517
Cd -2.600 -0.092 -2.686
Te 2.202 3.252 -2.348
Cd -0.091 2.065 -3.115
Cd 1.080 -1.856 -3.055
Te -0.529 -0.288 -4.541

---

## (KF)12 clusters by shape (±0.017 eV)

{"shape": "hollow cage", "neighbours per atom": "3.0", "length × width × height (Å)": "7.5 × 7.1 × 6.1", "energy above the lowest of the shapes tried (eV)": "1.38"}
{"shape": "block of 2 × 3 × 4 atoms", "neighbours per atom": "3.8", "length × width × height (Å)": "7.7 × 5.2 × 2.7", "energy above the lowest of the shapes tried (eV)": "0.00"}
{"shape": "stack of 3 rings of 8 atoms", "neighbours per atom": "3.3", "length × width × height (Å)": "6.3 × 6.2 × 5.1", "energy above the lowest of the shapes tried (eV)": "0.99"}
{"shape": "block of 2 × 2 × 6 atoms", "neighbours per atom": "3.7", "length × width × height (Å)": "12.6 × 2.7 × 2.7", "energy above the lowest of the shapes tried (eV)": "0.47"}
{"shape": "stack of 4 rings of 6 atoms", "neighbours per atom": "3.5", "length × width × height (Å)": "7.6 × 5.2 × 4.5", "energy above the lowest of the shapes tried (eV)": "0.43"}
{"shape": "stack of 2 rings of 12 atoms", "neighbours per atom": "3.0", "length × width × height (Å)": "9.2 × 9.2 × 2.6", "energy above the lowest of the shapes tried (eV)": "2.26"}

Lowest (Å):
K (0.08, 0.17, 0.18); F (0.09, 0.09, 2.67); K (0.00, 0.05, 5.22); F (0.17, 0.15, 7.70); F (0.05, 2.67, 0.12); K (0.00, 2.66, 2.71); F (0.03, 2.65, 5.26); K (-0.03, 2.64, 7.84); K (0.07, 5.16, 0.20); F (0.07, 5.23, 2.69); K (-0.01, 5.25, 5.24); F (0.15, 5.13, 7.72); F (2.50, 0.18, 0.22); K (2.67, 0.07, 2.70); F (2.58, 0.09, 5.25); K (2.59, 0.15, 7.74); K (2.68, 2.67, 0.09); F (2.63, 2.67, 2.67); K (2.66, 2.66, 5.23); F (2.60, 2.65, 7.82); F (2.48, 5.16, 0.23); K (2.65, 5.26, 2.72); F (2.57, 5.22, 5.27); K (2.57, 5.14, 7.76)

---

## (LiCl)15 clusters by shape (±0.4 kcal/mol)

shape                         neighbours per atom  length × width × height (Å)  energy above the lowest of the shapes tried (kcal/mol)
block of 2 × 3 × 5 atoms      3.9                  9.7 × 5.2 × 2.8              0.0
stack of 5 rings of 6 atoms   3.6                  9.7 × 5.1 × 4.4              3.1
stack of 3 rings of 10 atoms  3.3                  7.9 × 7.9 × 4.9              28.5

Lowest (Å):
30
Li15Cl15
Li      0.245      0.115      0.133
Cl     -0.228     -0.210      2.348
Li      0.144     -0.019      4.694
Cl     -0.225     -0.206      7.042
Li      0.252      0.122      9.256
Cl     -0.236      2.343     -0.169
Li     -0.073      2.344      2.293
Cl     -0.265      2.347      4.692
Li     -0.070      2.347      7.092
Cl     -0.228      2.351      9.554
Li      0.270      4.565      0.129
Cl     -0.200      4.899      2.345
Li      0.172      4.706      4.691
Cl     -0.196      4.903      7.037
Li      0.276      4.572      9.252
Cl      2.471     -0.048     -0.057
Li      2.200     -0.044      2.307
Cl      2.482     -0.257      4.693
Li      2.203     -0.040      7.078
Cl      2.480     -0.039      9.442
Li      2.276      2.328      0.004
Cl      2.437      2.329      2.383
Li      2.277      2.330      4.690
Cl      2.440      2.334      6.999
Li      2.283      2.336      9.376
Cl      2.499      4.703     -0.060
Li      2.227      4.706      2.304
Cl      2.512      4.919      4.689
Li      2.230      4.709      7.075
Cl      2.504      4.709      9.439